Calculated binding of pairs of molecules (gas phase, best geometry found, against the relaxed molecules far apart, machine-learned potential, ±0.004 eV)

{"pair": "CN(C)[P@@H]CCl with phenol (Oc1ccccc1)", "interaction_energy_ev": -0.161, "closest_contact": "H···C 2.70 Å"}